**Calculated bond dissociation enthalpy by substituent (isolated molecules, 298.15 K, ±0.6 kcal/mol)**

substituent     molecule                 product                          bond dissociation enthalpy (kcal/mol)
dihydroxyboryl  CC(C)C(C=O)CB(O)O        CC(C)[C](C=O)CB(O)O + [H]        82.5
H               CC(C)C(C)C=O             C[C](C=O)C(C)C + [H]             86.3
mercapto        CC(C)C(C=O)CS            CC(C)[C](C=O)CS + [H]            87.0
chloro          CC(C)C(C=O)CCl           CC(C)[C](C=O)CCl + [H]           87.3
2-furyl         CC(C)C(C=O)Cc1ccco1      CC(C)[C](C=O)Cc1ccco1 + [H]      87.4
4-aminophenyl   CC(C)C(C=O)Cc1ccc(N)cc1  CC(C)[C](C=O)Cc1ccc(N)cc1 + [H]  87.5

substituent      molecule                        product                                bond dissociation enthalpy (kcal/mol)
H                CC(=O)OCC(=O)N(C)C              [CH2]OC(C)=O + CN(C)[C]=O              82.7
methoxy          COCN(C)C(=O)COC(C)=O            COCN(C)[C]=O + [CH2]OC(C)=O            83.1
tert-butyl       CC(=O)OCC(=O)N(C)CC(C)(C)C      [CH2]OC(C)=O + CN([C]=O)CC(C)(C)C      83.2
ethynyl          C#CCN(C)C(=O)COC(C)=O           C#CCN(C)[C]=O + [CH2]OC(C)=O           83.3
dimethylamino    CC(=O)OCC(=O)N(C)CN(C)C         [CH2]OC(C)=O + CN(C)CN(C)[C]=O         83.3
isopropyl        CC(=O)OCC(=O)N(C)CC(C)C         [CH2]OC(C)=O + CC(C)CN(C)[C]=O         83.5
chloro           CC(=O)OCC(=O)N(C)CCl            [CH2]OC(C)=O + CN([C]=O)CCl            83.6
amino            CC(=O)OCC(=O)N(C)CN             [CH2]OC(C)=O + CN([C]=O)CN             83.6
4-methoxyphenyl  COc1ccc(CN(C)C(=O)COC(C)=O)cc1  COc1ccc(CN(C)[C]=O)cc1 + [CH2]OC(C)=O  83.8
methoxymethyl    COCCN(C)C(=O)COC(C)=O           COCCN(C)[C]=O + [CH2]OC(C)=O           83.8
methylthio       CSCN(C)C(=O)COC(C)=O            CSCN(C)[C]=O + [CH2]OC(C)=O            84.2
cyanomethyl      CC(=O)OCC(=O)N(C)CCC#N          [CH2]OC(C)=O + CN([C]=O)CCC#N          84.4
methoxycarbonyl  COC(=O)CN(C)C(=O)COC(C)=O       COC(=O)CN(C)[C]=O + [CH2]OC(C)=O       84.5
carboxy          CC(=O)OCC(=O)N(C)CC(=O)O        [CH2]OC(C)=O + CN([C]=O)CC(=O)O        84.5
acetyl           CC(=O)CN(C)C(=O)COC(C)=O        CC(=O)CN(C)[C]=O + [CH2]OC(C)=O        84.6
aminomethyl      CC(=O)OCC(=O)N(C)CCN            [CH2]OC(C)=O + CN([C]=O)CCN            84.7
acetamido        CC(=O)NCN(C)C(=O)COC(C)=O       CC(=O)NCN(C)[C]=O + [CH2]OC(C)=O       85.2
hydroxy          CC(=O)OCC(=O)N(C)CO             [CH2]OC(C)=O + CN([C]=O)CO             85.3
hydroxymethyl    CC(=O)OCC(=O)N(C)CCO            [CH2]OC(C)=O + CN([C]=O)CCO            86.0
methylsulfonyl   CC(=O)OCC(=O)N(C)CS(C)(=O)=O    [CH2]OC(C)=O + CN([C]=O)CS(C)(=O)=O    86.3

substituent      molecule                   product                            bond dissociation enthalpy (kcal/mol)
dimethylamino    C#Cc1ncc(N(C)C)cn1         C#Cc1n[c]c(N(C)C)cn1 + [H]         104.0
tert-butyl       C#Cc1ncc(C(C)(C)C)cn1      C#Cc1n[c]c(C(C)(C)C)cn1 + [H]      105.0
methoxy          C#Cc1ncc(OC)cn1            C#Cc1n[c]c(OC)cn1 + [H]            105.1
acetamido        C#Cc1ncc(NC(C)=O)cn1       C#Cc1n[c]c(NC(C)=O)cn1 + [H]       105.2
cyclopropyl      C#Cc1ncc(C2CC2)cn1         C#Cc1n[c]c(C2CC2)cn1 + [H]         105.3
hydroxy          C#Cc1ncc(O)cn1             C#Cc1n[c]c(O)cn1 + [H]             105.5
isopropyl        C#Cc1ncc(C(C)C)cn1         C#Cc1n[c]c(C(C)C)cn1 + [H]         105.5
amino            C#Cc1ncc(N)cn1             C#Cc1n[c]c(N)cn1 + [H]             105.8
ethyl            C#Cc1ncc(CC)cn1            C#Cc1n[c]c(CC)cn1 + [H]            106.1
aminomethyl      C#Cc1ncc(CN)cn1            C#Cc1n[c]c(CN)cn1 + [H]            106.2
phenyl           C#Cc1ncc(-c2ccccc2)cn1     C#Cc1n[c]c(-c2ccccc2)cn1 + [H]     106.2
mercapto         C#Cc1ncc(S)cn1             C#Cc1n[c]c(S)cn1 + [H]             106.5
benzyl           C#Cc1ncc(Cc2ccccc2)cn1     C#Cc1n[c]c(Cc2ccccc2)cn1 + [H]     106.6
trifluoromethyl  C#Cc1ncc(C(F)(F)F)cn1      C#Cc1n[c]c(C(F)(F)F)cn1 + [H]      107.6
methoxycarbonyl  C#Cc1ncc(C(=O)OC)cn1       C#Cc1n[c]c(C(=O)OC)cn1 + [H]       107.8
methylsulfonyl   C#Cc1ncc(S(C)(=O)=O)cn1    C#Cc1n[c]c(S(C)(=O)=O)cn1 + [H]    107.9
carboxy          C#Cc1ncc(C(=O)O)cn1        C#Cc1n[c]c(C(=O)O)cn1 + [H]        107.9
cyano            C#Cc1ncc(C#N)cn1           C#Cc1n[c]c(C#N)cn1 + [H]           108.1
carbamoyl        C#Cc1ncc(C(N)=O)cn1        C#Cc1n[c]c(C(N)=O)cn1 + [H]        109.1
nitro            C#Cc1ncc([N+](=O)[O-])cn1  C#Cc1n[c]c([N+](=O)[O-])cn1 + [H]  109.1